## Computed geometry and vibrations (gas phase, Å, at the energy minimum)

### NS(=O)(=O)[C@H](Cc1nnon1)N1CC[C@@H](C(F)(F)F)OC1, C8H12F3N5O4S

Vibrational wavenumbers, cm⁻¹: 32, 42, 49, 61, 86, 91, 102, 126, 134, 156, 200, 218, 232, 249, 273, 290, 328, 332, 347, 373, 396, 410, 414, 470, 485, 496, 511, 563, 574, 583, 648, 664, 670, 694, 724, 731, 732, 790, 850, 867, 891, 922, 944, 960, 966, 1013, 1051, 1060, 1087, 1089, 1102, 1107, 1117, 1140, 1161, 1180, 1188, 1206, 1215, 1243, 1258, 1291, 1302, 1314, 1316, 1343, 1359, 1364, 1384, 1396, 1400, 1411, 1448, 1452, 1458, 1483, 1485, 1509, 1526, 1584, 1600, 2977, 2988, 3001, 3064, 3068, 3088, 3115, 3126, 3127, 3147, 3505, 3631
Zero-point energy: 629.0 kJ/mol
Entropy at 298.15 K (vibrations below 60 cm^-1 counted as 60): 594.9 J/(mol K)
Rotational constants (GHz): 0.716, 0.126, 0.119

33
NS(=O)(=O)[C@H](Cc1nnon1)N1CC[C@@H](C(F)(F)F)OC1
N -0.7906 2.6655 -0.7693
S 0.5659 1.9123 -1.3070
O 0.7607 2.1957 -2.6946
O 1.5866 2.1758 -0.3403
C 0.1436 0.1390 -1.2046
C -1.2648 -0.1392 -1.7510
C -1.5221 0.4011 -3.1125
N -2.1120 1.6285 -3.3541
N -2.1732 1.7794 -4.5986
O -1.6289 0.6559 -5.1931
N -1.2287 -0.2028 -4.2227
N 0.3194 -0.4622 0.0799
C -0.3796 0.1125 1.2255
C -0.3418 -0.8990 2.3635
C 1.0996 -1.3175 2.6078
C 1.2075 -2.4324 3.6280
F 0.7025 -2.0191 4.7994
F 2.4723 -2.7880 3.8365
F 0.5329 -3.5211 3.2612
O 1.6960 -1.7922 1.4231
C 1.6882 -0.7900 0.4358
H -0.5585 3.3768 -0.0906
H -1.3740 2.9974 -1.5281
H 0.8762 -0.2931 -1.8906
H -1.3753 -1.2209 -1.7727
H -2.0112 0.2728 -1.0755
H -1.4090 0.3381 0.9575
H 0.0967 1.0497 1.5449
H -0.9233 -1.7788 2.0913
H -0.7613 -0.4620 3.2689
H 1.6778 -0.4741 3.0072
H 2.2299 0.0892 0.8084
H 2.1984 -1.1972 -0.4334

### NS(=O)(=O)[C@H](Cl)n1nnnc1Cl, C2H3Cl2N5O2S

Vibrational wavenumbers, cm⁻¹: 27, 70, 89, 130, 164, 206, 234, 272, 306, 352, 399, 429, 467, 485, 519, 563, 636, 699, 719, 753, 817, 843, 933, 991, 1079, 1103, 1118, 1185, 1243, 1258, 1301, 1355, 1449, 1464, 1485, 1602, 3130, 3520, 3642
Zero-point energy: 221.5 kJ/mol
Entropy at 298.15 K (vibrations below 60 cm^-1 counted as 60): 444.7 J/(mol K)
Rotational constants (GHz): 0.984, 0.487, 0.465

15
NS(=O)(=O)[C@H](Cl)n1nnnc1Cl
N 0.8291 0.7766 -2.0609
S 0.3352 -0.6693 -1.5550
O 1.4209 -1.3187 -0.9095
O -0.4203 -1.2647 -2.5981
C -0.8626 -0.3880 -0.2041
Cl -2.1709 0.6729 -0.7243
N -0.2082 0.1090 0.9655
N 0.5840 1.2045 0.9445
N 1.0318 1.3561 2.1401
N 0.5621 0.3887 2.9745
C -0.1961 -0.3675 2.2264
Cl -1.0501 -1.7344 2.7112
H 0.1336 1.2794 -2.5924
H 1.2873 1.3231 -1.3424
H -1.2755 -1.3676 0.0245